Bond strengths (calculated, gas phase, 298.15 K, from a machine-learned potential, ±1.8 kJ/mol):

O=C1CC(CCl)N1:

bond,radicals formed,bond dissociation enthalpy (kJ/mol)
C-C,O=C1C[CH]N1 + [CH2]Cl,369
C-Cl,[CH2]C1CC(=O)N1 + [Cl],353
C-H,O=C1[CH]C(CCl)N1 + [H],425
C-H,O=C1C[C](CCl)N1 + [H],399
C-H,O=C1CC([CH]Cl)N1 + [H],411
N-H,O=C1CC(CCl)[N]1 + [H],459

O=C1CC(CF)N1:

bond,radicals formed,bond dissociation enthalpy (kJ/mol)
C-C,O=C1C[CH]N1 + [CH2]F,381
C-F,[CH2]C1CC(=O)N1 + [F],468
C-H,O=C1[CH]C(CF)N1 + [H],426
C-H,O=C1C[C](CF)N1 + [H],407
C-H,O=C1CC([CH]F)N1 + [H],420
N-H,O=C1CC(CF)[N]1 + [H],460